**Enthalpies of isomers (computed, gas phase, 298.15 K)**

C5H9FOS (±0.8 kJ/mol)

isomer,ΔH relative to the lowest isomer listed (kJ/mol)
CS[C@@H]1CO[C@H](F)C1,2
CS[C@@H]1CO[C@@H](F)C1,0

C7H8F3NO2 (±2 kJ/mol)

isomer,ΔH relative to the lowest isomer listed (kJ/mol)
CC(C)c1cc(OC(F)(F)F)on1,105
CO[C@@]1(C#N)CC[C@@H](C(F)(F)F)O1,41
C[C@@H](COC(F)(F)F)c1cnco1,0

C11H11F3N2O3S2 (±1.3 kJ/mol)

isomer,ΔH relative to the lowest isomer listed (kJ/mol)
N#COc1sc(O[C@@H](N)[C@@H]2CCCS2)cc1OC(F)(F)F,4
N#COc1sc(O[C@@H](N)[C@H]2CCCS2)cc1OC(F)(F)F,0

C15H26F3N3 (±1.3 kJ/mol)

isomer,ΔH relative to the lowest isomer listed (kJ/mol)
FC(F)(F)[C@@]1(CN2CCCNC2)CC[C@@H]2CCCN[C@H]2C1,34
FC(F)(F)[C@@]1(CN2CCCNC2)CC[C@H]2CCCN[C@H]2C1,30
FC(F)(F)[C@@]1(CN2CCCNC2)CC[C@@H]2CCCN[C@@H]2C1,30
FC(F)(F)[C@@]1(CN2CCCNC2)CC[C@H]2CCCN[C@@H]2C1,0